# Reaction enthalpies from bond strengths, calculated (isolated molecules, 298.15 K, bond dissociation enthalpies in kcal/mol, ±0.5 kcal/mol)

CC(C)CC(C)(C)CN + C → CC + CC(C)CC(C)CN; broken C-C in CC(C)CC(C)(C)CN 84.4, C-H in C 104.7; formed C-C in CC 90.0, C-H in CC(C)CC(C)CN 96.6; ΔH 189.1 - 186.6 = 2.5 kcal/mol

CC(C)CC(C)(C)N + O → CO + CC(C)CC(C)N; broken C-C in CC(C)CC(C)(C)N 80.0, O-H in O 118.6; formed C-O in CO 91.8, C-H in CC(C)CC(C)N 90.8; ΔH 198.6 - 182.6 = 16.0 kcal/mol